**Computed conformers (gas phase, atoms numbered as in the SMILES, hydrogens last, from a machine-learned potential, ±0.1 kcal/mol)**

**C[Si](C)(C)[C@@H](Br)C[C@H]1CO1**

| conformer | shape | relative energy (kcal/mol) |
| --- | --- | --- |
| 1 | C1-Si2-C5-Br6 55°; Si2-C5-C7-C8 171°; C5-C7-C8-C9 -140° | 0.00 |
| 2 | C1-Si2-C5-Br6 57°; Si2-C5-C7-C8 176°; C5-C7-C8-C9 102° | 0.41 |
| 3 | C1-Si2-C5-Br6 -75°; Si2-C5-C7-C8 61°; C5-C7-C8-C9 -157° | 0.61 |
| 4 | C1-Si2-C5-Br6 65°; Si2-C5-C7-C8 -59°; C5-C7-C8-C9 106° | 1.43 |

**COC(=O)C1(COc2ccon2)CCCCC1**

| conformer | shape | relative energy (kcal/mol) |
| --- | --- | --- |
| 1 | C1-O2-C3-O4 1°; O2-C3-C5-C6 62°; C3-C5-C6-O7 56°; C5-C6-O7-C8 -180°; C6-O7-C8-C9 180°; C3 on C5 axial; C6 on C5 equatorial | 0.00 |
| 2 | C1-O2-C3-O4 6°; O2-C3-C5-C6 79°; C3-C5-C6-O7 66°; C5-C6-O7-C8 -94°; C6-O7-C8-C9 175°; C3 on C5 axial; C6 on C5 equatorial | 0.22 |
| 3 | C1-O2-C3-O4 1°; O2-C3-C5-C6 49°; C3-C5-C6-O7 57°; C5-C6-O7-C8 180°; C6-O7-C8-C9 179°; C3 on C5 equatorial; C6 on C5 axial | 0.83 |
| 4 | C1-O2-C3-O4 0°; O2-C3-C5-C6 -75°; C3-C5-C6-O7 -179°; C5-C6-O7-C8 179°; C6-O7-C8-C9 -180°; C3 on C5 axial; C6 on C5 equatorial | 0.99 |
| 5 | C1-O2-C3-O4 1°; O2-C3-C5-C6 64°; C3-C5-C6-O7 55°; C5-C6-O7-C8 104°; C6-O7-C8-C9 -176°; C3 on C5 axial; C6 on C5 equatorial | 1.14 |

**C#C[C@@H](C=O)CC(N)=O**

| conformer | shape | relative energy (kcal/mol) |
| --- | --- | --- |
| 1 | C2-C3-C4-O5 126°; C2-C3-C6-C7 169°; C3-C6-C7-N8 148°; C6-C7-N8-H15 -173° | 0.00 |
| 2 | C2-C3-C4-O5 135°; C2-C3-C6-C7 74°; C3-C6-C7-N8 -145°; C6-C7-N8-H15 9° | 1.13 |
| 3 | C2-C3-C4-O5 135°; C2-C3-C6-C7 75°; C3-C6-C7-N8 -146°; C6-C7-N8-H15 -177° | 1.13 |
| 4 | C2-C3-C4-O5 132°; C2-C3-C6-C7 -45°; C3-C6-C7-N8 -74°; C6-C7-N8-H15 2°; hydrogen bond N8-H···O5 2.11 Å | 1.68 |

**COc1ccc(C[C@@H](N)Cl)cc1**

| conformer | shape | relative energy (kcal/mol) |
| --- | --- | --- |
| 1 | C1-O2-C3-C4 -1°; C5-C6-C7-C8 -91°; C6-C7-C8-N9 -54°; C7-C8-N9-H21 -180° | 0.00 |
| 2 | C1-O2-C3-C4 0°; C5-C6-C7-C8 98°; C6-C7-C8-N9 170°; C7-C8-N9-H21 178° | 1.10 |
| 3 | C1-O2-C3-C4 -179°; C5-C6-C7-C8 -80°; C6-C7-C8-N9 72°; C7-C8-N9-H21 62° | 1.41 |
| 4 | C1-O2-C3-C4 180°; C5-C6-C7-C8 98°; C6-C7-C8-N9 72°; C7-C8-N9-H21 -176° | 1.47 |
| 5 | C1-O2-C3-C4 180°; C5-C6-C7-C8 79°; C6-C7-C8-N9 64°; C7-C8-N9-H21 -57° | 3.82 |

**CC(C)[P@@H]C[C@H]1CO1**

| conformer | shape | relative energy (kcal/mol) |
| --- | --- | --- |
| 1 | C1-C2-P4-C5 72°; C2-P4-C5-C6 48°; P4-C5-C6-C7 -152° | 0.00 |
| 2 | C1-C2-P4-C5 75°; C2-P4-C5-C6 167°; P4-C5-C6-C7 89° | 1.10 |
| 3 | C1-C2-P4-C5 71°; C2-P4-C5-C6 165°; P4-C5-C6-C7 -147° | 1.16 |
| 4 | C1-C2-P4-C5 -179°; C2-P4-C5-C6 -77°; P4-C5-C6-C7 97° | 1.19 |
| 5 | C1-C2-P4-C5 75°; C2-P4-C5-C6 -104°; P4-C5-C6-C7 -36° | 1.35 |

**C=C[C@@](NC(=O)[C@@H]1CCCCCN1)(OC(F)F)n1ncc(F)c1F**

| conformer | shape | relative energy (kcal/mol) |
| --- | --- | --- |
| 1 | C1-C2-C3-N4 -146°; C2-C3-N4-C5 38°; C3-N4-C5-O6 3°; N4-C5-C7-C8 104°; C2-C3-O14-C15 -72°; hydrogen bond N4-H···N13 2.09 Å | 0.00 |
| 2 | C1-C2-C3-N4 7°; C2-C3-N4-C5 69°; C3-N4-C5-O6 -6°; N4-C5-C7-C8 102°; C2-C3-O14-C15 -30° | 0.93 |
| 3 | C1-C2-C3-N4 -94°; C2-C3-N4-C5 -61°; C3-N4-C5-O6 6°; N4-C5-C7-C8 154°; C2-C3-O14-C15 69° | 3.63 |
| 4 | C1-C2-C3-N4 -96°; C2-C3-N4-C5 63°; C3-N4-C5-O6 -8°; N4-C5-C7-C8 103°; C2-C3-O14-C15 63°; hydrogen bond N4-H···N13 2.09 Å | 4.91 |
| 5 | C1-C2-C3-N4 10°; C2-C3-N4-C5 59°; C3-N4-C5-O6 -11°; N4-C5-C7-C8 138°; C2-C3-O14-C15 -64°; hydrogen bond N4-H···N13 2.01 Å | 4.92 |